## Bond lengths and angles, computed (isolated molecules, atoms numbered as in the SMILES, hydrogens last)

### C[C@H](O)[C@H]1CCNC1

bond: length (Å)
C1-C2: 1.518
C2-O3: 1.426
C2-C4: 1.515
C4-C5: 1.547
C5-C6: 1.529
C6-N7: 1.461
N7-C8: 1.459
C8-C4: 1.534

angle: value (degrees)
C1-C2-O3: 110.7
C1-C2-C4: 112.6
O3-C2-C4: 106.3
C2-C4-C5: 113.4
C2-C4-C8: 112.9
C5-C4-C8: 103.9
C4-C5-C6: 104.5
C5-C6-N7: 102.4
C6-N7-C8: 103.9
N7-C8-C4: 103.1

### C[C@H](O)[C@@H]1CCNC1

bond: length (Å)
C1-C2: 1.518
C2-O3: 1.422
C2-C4: 1.530
C4-C5: 1.550
C5-C6: 1.535
C6-N7: 1.465
N7-C8: 1.465
C8-C4: 1.533

angle: value (degrees)
C1-C2-O3: 109.7
C1-C2-C4: 113.1
O3-C2-C4: 111.7
C2-C4-C5: 111.3
C2-C4-C8: 112.3
C5-C4-C8: 103.1
C4-C5-C6: 105.1
C5-C6-N7: 102.8
C6-N7-C8: 104.0
N7-C8-C4: 101.6

### C[C@H](O)C[C@H]1CCNCNC(C)(C)C1

bond: length (Å)
C1-C2: 1.513
C2-O3: 1.427
C2-C4: 1.523
C4-C5: 1.533
C5-C6: 1.531
C6-C7: 1.525
C7-N8: 1.463
N8-C9: 1.463
C9-N10: 1.438
N10-C11: 1.466
C11-C12: 1.523
C11-C13: 1.527
C11-C14: 1.547
C14-C5: 1.540

angle: value (degrees)
C1-C2-O3: 105.6
C1-C2-C4: 112.8
O3-C2-C4: 110.5
C2-C4-C5: 115.2
C4-C5-C6: 108.5
C4-C5-C14: 110.9
C6-C5-C14: 112.1
C5-C6-C7: 117.0
C6-C7-N8: 113.7
C7-N8-C9: 113.6
N8-C9-N10: 115.1
C9-N10-C11: 120.0
N10-C11-C12: 108.9
N10-C11-C13: 105.5

### C[C@H](O)C[C@@H]1CCNCNC(C)(C)C1

bond: length (Å)
C1-C2: 1.518
C2-O3: 1.426
C2-C4: 1.523
C4-C5: 1.534
C5-C6: 1.536
C6-C7: 1.543
C7-N8: 1.459
N8-C9: 1.448
C9-N10: 1.463
N10-C11: 1.470
C11-C12: 1.534
C11-C13: 1.525
C11-C14: 1.533
C14-C5: 1.529

angle: value (degrees)
C1-C2-O3: 111.0
C1-C2-C4: 111.3
O3-C2-C4: 111.6
C2-C4-C5: 116.2
C4-C5-C6: 108.9
C4-C5-C14: 110.1
C6-C5-C14: 115.0
C5-C6-C7: 115.7
C6-C7-N8: 117.1
C7-N8-C9: 116.2
N8-C9-N10: 115.2
C9-N10-C11: 118.5
N10-C11-C12: 111.3
N10-C11-C13: 106.7

### C[C@H](O)C[C@H]1c2ncsc2S[C@]1(C)F

bond: length (Å)
C1-C2: 1.520
C2-O3: 1.416
C2-C4: 1.534
C4-C5: 1.533
C5-C6: 1.499
C6:N7: 1.368
N7:C8: 1.305
C8:S9: 1.730
S9:C10: 1.706
C10-S11: 1.741
S11-C12: 1.838
C12-C13: 1.508
C12-F14: 1.394
C12-C5: 1.547
C10:C6: 1.363

angle: value (degrees)
C1-C2-O3: 111.0
C1-C2-C4: 113.1
O3-C2-C4: 112.9
C2-C4-C5: 115.9
C4-C5-C6: 113.3
C4-C5-C12: 113.5
C6-C5-C12: 103.8
C5-C6-N7: 129.2
C5-C6-C10: 115.0
N7-C6-C10: 115.7
C6-N7-C8: 109.7
N7-C8-S9: 115.6
C8-S9-C10: 88.6
S9-C10-S11: 134.3